Computed reaction energies (gas phase, 298.15 K, from a machine-learned potential, ±3 kJ/mol):

reaction	type	ΔH (kJ/mol)
CC(C)c1ccc(F)s1 + C ⇌ CCC + Cc1ccc(F)s1	exchange of groups with methane	18
CC(C)c1ccc(F)s1 + O[N+](=O)[O-] ⇌ CC(C)c1sc(F)cc1[N+](=O)[O-] + O	nitration of the aromatic ring with nitric acid	-118
COC(=O)C(O)C(F)(F)F + ClCl ⇌ O=C(OCCl)C(O)C(F)(F)F + Cl	chlorination of a saturated carbon	-112
COC(=O)C(O)C(F)(F)F ⇌ COC(=O)C(=O)C(F)(F)F + [H][H]	loss of hydrogen from the alcohol	129
CC(C[Si](C)(C)C)OC(=O)CN(C)C + ClCl ⇌ CC(C[Si](C)(C)C)OC(=O)C(Cl)N(C)C + Cl	chlorination of a saturated carbon	-134
CC(C[Si](C)(C)C)OC(=O)CN(C)C + ClCl ⇌ CC(OC(=O)CN(C)C)C(Cl)[Si](C)(C)C + Cl	chlorination of a saturated carbon	-116
CSCCCCCc1ccccc1 + ClCl ⇌ CSCCCC(Cl)Cc1ccccc1 + Cl	chlorination of a saturated carbon	-136
CSCCCCCc1ccccc1 + OO ⇌ CS(=O)CCCCCc1ccccc1 + O	oxidation of the sulfur atom with hydrogen peroxide	-221
CC1CCC(C(C)(C)C)CC1 + C ⇌ CC + CC1CCC(C(C)C)CC1	exchange of groups with methane	16
CC1CCC(C(C)(C)C)CC1 + ClCl ⇌ CC(C)(C)C1CCC(CCl)CC1 + Cl	chlorination of a saturated carbon	-121
CCCC=NCC(=O)O + CO ⇌ CCCC=NCC(=O)OC + O	esterification with methanol	-16
CCCC=NCC(=O)O + ClCl ⇌ CCCC=NC(Cl)C(=O)O + Cl	chlorination of a saturated carbon	-109
COC(=N)CCCO + C ⇌ CCC(=N)OC + CCO	exchange of groups with methane	15
COC(=N)CCCO + C ⇌ CCCCO + COC=N	exchange of groups with methane	38
CS(=O)(=O)CC(Br)CC=O + [H][H] ⇌ CS(=O)(=O)CC(Br)CCO	hydrogenation of the C=O bond	-71
CS(=O)(=O)CC(Br)CC=O + N ⇌ CS(=O)(=O)CC(N)CC=O + Br	exchange of bromine for amino	6
C1CC2CCC2N1 + ClCl ⇌ ClC12CCC1CCN2 + Cl	chlorination of a saturated carbon	-142
C1CC2CCC2N1 + [H][H] ⇌ CC1CCNC1C	opening of the four-membered ring with hydrogen	-144
C=CCC=CP(=O)(OC)OC + C ⇌ C=CC + CC=CP(=O)(OC)OC	exchange of groups with methane	8
C=CCC=CP(=O)(OC)OC + O ⇌ C=CCC=CP(=O)(O)OC + CO	hydrolysis of the phosphate	14
CC(=O)c1cccc(C(=O)OCC#N)c1 + ClCl ⇌ N#CCOC(=O)c1cccc(C(=O)CCl)c1 + Cl	chlorination of a saturated carbon	-99
CC(=O)c1cccc(C(=O)OCC#N)c1 + O ⇌ CC(O)(O)c1cccc(C(=O)OCC#N)c1	hydration of the carbonyl group	-14